## Effects of one substituent (computed, isolated molecules, 298.15 K, from a machine-learned potential, ±0.5 kcal/mol)

### Bond dissociation enthalpy

substituent: molecule | product | bond dissociation enthalpy (kcal/mol)
hydroperoxy: CC(=O)CC(O)COO | CC(=O)CC([O])COO + [H] | 105.4
methylthio: CSCC(O)CC(C)=O | CSCC([O])CC(C)=O + [H] | 106.9
nitro: CC(=O)CC(O)C[N+](=O)[O-] | CC(=O)CC([O])C[N+](=O)[O-] + [H] | 108.5
trifluoromethyl: CC(=O)CC(O)CC(F)(F)F | CC(=O)CC([O])CC(F)(F)F + [H] | 108.7
cyano: CC(=O)CC(O)CC#N | CC(=O)CC([O])CC#N + [H] | 109.0

cyclopropyl: CSCNC(=O)NCC1CC1 | CSC[N]C(=O)NCC1CC1 + [H] | 101.2
cyano: CSCNC(=O)NCC#N | CSC[N]C(=O)NCC#N + [H] | 101.8
mercapto: CSCNC(=O)NCS | CSC[N]C(=O)NCS + [H] | 101.8
ethynyl: C#CCNC(=O)NCSC | C#CCNC(=O)[N]CSC + [H] | 101.9
acetoxy: CSCNC(=O)NCOC(C)=O | CSC[N]C(=O)NCOC(C)=O + [H] | 102.7

### Deprotonation enthalpy

substituent: molecule | product | deprotonation enthalpy (kcal/mol)
nitro: CC(C[N+](=O)[O-])CS(C)(=O)=O | CC([CH-]S(C)(=O)=O)C[N+](=O)[O-] | 354.6
chloro: CC(CCl)CS(C)(=O)=O | CC([CH-]S(C)(=O)=O)CCl | 359.0
benzyl: CC(CCc1ccccc1)CS(C)(=O)=O | CC([CH-]S(C)(=O)=O)CCc1ccccc1 | 364.3
amino: CC(CN)CS(C)(=O)=O | CC([CH-]S(C)(=O)=O)CN | 366.0
ethyl: CCCC(C)CS(C)(=O)=O | CCCC(C)[CH-]S(C)(=O)=O | 366.8